**Bonds broken and formed (calculated, gas phase, 298.15 K, bond dissociation enthalpies in kcal/mol, from a machine-learned potential, ±0.6 kcal/mol)**

NC(=O)CC=Cc1ccccc1 + Cl -> NC(=O)C(Cl)C=Cc1ccccc1 + [H][H]
Broken: C-H in NC(=O)CC=Cc1ccccc1 78.0, Cl-H in Cl 103.0
Formed: C-Cl in NC(=O)C(Cl)C=Cc1ccccc1 60.4, H-H in [H][H] 104.1
ΔH = 181.0 - 164.5 = 16.5 kcal/mol